Reaction energies, computed (gas phase, 298.15 K, ±0.8 kcal/mol):

reaction,reaction enthalpy (kcal/mol)
CN=NCc1ccc(Cl)cc1 + O[N+](=O)[O-] → CN=NCc1ccc(Cl)cc1[N+](=O)[O-] + O,-26.3
CN=NCc1ccc(Cl)cc1 + ClCl → CN=NCc1ccc(Cl)c(Cl)c1 + Cl,-27.2
CN=NCc1ccc(Cl)cc1 + ClCl → ClCN=NCc1ccc(Cl)cc1 + Cl,-26.4
CN=NCc1ccc(Cl)cc1 + O[N+](=O)[O-] → CN=NCc1ccc(Cl)c([N+](=O)[O-])c1 + O,-23.2
CN=NCc1ccc(Cl)cc1 + ClCl → CN=NCc1ccc(Cl)cc1Cl + Cl,-28.4
CN=NCc1ccc(Cl)cc1 + ClCl → CN=NC(Cl)c1ccc(Cl)cc1 + Cl,-28.8
CN=NCc1ccc(Cl)cc1 + C → CN=NC + Cc1ccc(Cl)cc1,2.8
COCC=CCc1ccc(Cl)cc1 + Cl → COCC(Cl)CCc1ccc(Cl)cc1,-16.5
COCC=CCc1ccc(Cl)cc1 + C=CC=C → COCC1CC=CCC1Cc1ccc(Cl)cc1,-40.7
COCC=CCc1ccc(Cl)cc1 + O[N+](=O)[O-] → COCC=CCc1ccc(Cl)cc1[N+](=O)[O-] + O,-27.3
COCC=CCc1ccc(Cl)cc1 + O[N+](=O)[O-] → COCC=CCc1ccc(Cl)c([N+](=O)[O-])c1 + O,-23.7
COCC=CCc1ccc(Cl)cc1 + O → COCC(O)CCc1ccc(Cl)cc1,-13.6
COCC=CCc1ccc(Cl)cc1 + Br → COCCC(Br)Cc1ccc(Cl)cc1,-19.4
COCC=CCc1ccc(Cl)cc1 + [H][H] → COCCCCc1ccc(Cl)cc1,-29.5
COCC=CCc1ccc(Cl)cc1 + O → COCCC(O)Cc1ccc(Cl)cc1,-14.1